## Enthalpies of isomers of C10H14O4S (computed, isolated molecules, 298.15 K, ±3 kJ/mol)

isomer	relative enthalpy (kJ/mol)
C[C@H]1[C@@H]2CCO[C@]2(S)C[C@]1(C=O)C(=O)O	0
COc1ccc([C@H](C)OS(C)(=O)=O)cc1	61
Cc1c(CO)cc(CO)cc1S(C)(=O)=O	82